# Computed electron affinities of radicals (isolated molecules, 298.15 K, ±2 kJ/mol)

{"radical": "CCC[N]C(=O)CCCl", "anion": "CCC[N-]C(=O)CCCl", "electron_affinity_kj_per_mol": 289}
{"radical": "CCC[N]C(=O)CN(C)C", "anion": "CCC[N-]C(=O)CN(C)C", "electron_affinity_kj_per_mol": 267}
{"radical": "CCCNC(=O)[CH]N(C)C", "anion": "CCCNC(=O)[CH-]N(C)C", "electron_affinity_kj_per_mol": 117}
{"radical": "CCC[N]C(=O)CNC(C)=O", "anion": "CCC[N-]C(=O)CNC(C)=O", "electron_affinity_kj_per_mol": 310}
{"radical": "CCCNC(=O)[CH]NC(C)=O", "anion": "CCCNC(=O)[CH-]NC(C)=O", "electron_affinity_kj_per_mol": 143}
{"radical": "CCCNC(=O)C[N]C(C)=O", "anion": "CCCNC(=O)C[N-]C(C)=O", "electron_affinity_kj_per_mol": 316}
{"radical": "[CH2]C(=O)NCC(=O)NCCC", "anion": "[CH2-]C(=O)NCC(=O)NCCC", "electron_affinity_kj_per_mol": 208}
{"radical": "CCC[N]C(=O)COC(C)=O", "anion": "CCC[N-]C(=O)COC(C)=O", "electron_affinity_kj_per_mol": 284}
{"radical": "CCCNC(=O)[CH]OC(C)=O", "anion": "CCCNC(=O)[CH-]OC(C)=O", "electron_affinity_kj_per_mol": 151}
{"radical": "[CH2]C(=O)OCC(=O)NCCC", "anion": "[CH2-]C(=O)OCC(=O)NCCC", "electron_affinity_kj_per_mol": 228}